# Calculated conformers (isolated molecules, atoms numbered as in the SMILES, hydrogens last, ±0.4 kJ/mol)

## CN[C@@]12[C@H](Cl)CCCC[C@@H]3NCCCCC[C@]31ON(C(C)C)[C@H]2N

conformer: shape, energy above the lowest (kJ/mol)
1: C1-N2-C3-C4 -57°; O18-N19-C20-C21 74°; N19-C23-N24-H58 173°, 0.00
2: C1-N2-C3-C4 -56°; O18-N19-C20-C21 62°; N19-C23-N24-H58 -176°; hydrogen bond N11-H···O18 2.17 Å, 1.07
3: C1-N2-C3-C4 -46°; O18-N19-C20-C21 -170°; N19-C23-N24-H58 -121°; hydrogen bond N24-H···N2 2.18 Å, 4.49
4: C1-N2-C3-C4 -44°; O18-N19-C20-C21 -76°; N19-C23-N24-H58 -130°, 12.23

## CN[C@@]12[C@H](Cl)CCCC[C@H]3NCCCCC[C@@]31ON(C(C)C)[C@@H]2N

1: C1-N2-C3-C4 62°; O18-N19-C20-C21 51°; N19-C23-N24-H58 64°, 0.00
2: C1-N2-C3-C4 62°; O18-N19-C20-C21 -177°; N19-C23-N24-H58 -61°, 2.54
3: C1-N2-C3-C4 70°; O18-N19-C20-C21 -57°; N19-C23-N24-H58 -44°; hydrogen bond N2-H···O18 2.10 Å, 30.09

## O=C(c1nnon1)N(c1cccc2ncccc12)C(F)(F)F

1: O1-C2-C3-N4 135°; O1-C2-N8-C9 153°; C2-N8-C9-C10 -62°; C2-N8-C19-F20 -175°, 0.00
2: O1-C2-C3-N4 -42°; O1-C2-N8-C9 159°; C2-N8-C9-C10 112°; C2-N8-C19-F20 65°, 0.96
3: O1-C2-C3-N4 -123°; O1-C2-N8-C9 -161°; C2-N8-C9-C10 -110°; C2-N8-C19-F20 -65°, 1.14
4: O1-C2-C3-N4 54°; O1-C2-N8-C9 12°; C2-N8-C9-C10 93°; C2-N8-C19-F20 34°, 8.43
5: O1-C2-C3-N4 57°; O1-C2-N8-C9 11°; C2-N8-C9-C10 -98°; C2-N8-C19-F20 156°, 9.32

## C=C(C)/C=C/CCc1ccccc1

1: C1-C2-C4-C5 180°; C4-C5-C6-C7 116°; C5-C6-C7-C8 62°; C6-C7-C8-C9 78°, 0.00
2: C1-C2-C4-C5 -180°; C4-C5-C6-C7 -110°; C5-C6-C7-C8 66°; C6-C7-C8-C9 80°, 0.66
3: C1-C2-C4-C5 180°; C4-C5-C6-C7 -114°; C5-C6-C7-C8 64°; C6-C7-C8-C9 -103°, 0.86
4: C1-C2-C4-C5 180°; C4-C5-C6-C7 -116°; C5-C6-C7-C8 -180°; C6-C7-C8-C9 88°, 1.05
5: C1-C2-C4-C5 180°; C4-C5-C6-C7 0°; C5-C6-C7-C8 180°; C6-C7-C8-C9 -88°, 2.52